Geometry (calculated, gas phase, Å, at the energy minimum):

CC(=O)NN1CC[C@H](C(=O)O)CC1=O, C8H12N2O4

Rotational constants (GHz): 1.704, 0.362, 0.337

26
CC(=O)NN1CC[C@H](C(=O)O)CC1=O C8H12N2O4
H -0.9969 -2.1555 0.1254
C -0.6133 -1.2153 -0.2668
C 1.7494 0.5288 -0.2355
H 2.6542 -0.7386 -4.2929
C 2.3561 -0.3326 -2.4947
C 0.7208 0.5958 0.8679
O 1.8832 -0.5799 -3.7337
O 0.7776 1.4246 1.7546
H -1.4135 -0.7218 -0.8229
N -0.2495 -0.3852 0.8762
H -0.9776 -0.2673 2.7408
C -2.9475 1.3298 2.6993
H -3.0938 0.5314 3.4235
O -2.2076 1.3755 0.4163
H 2.0930 1.5470 -0.4009
H 0.4874 0.5169 -1.9901
N -1.2837 -0.1873 1.7833
H -2.4157 2.1489 3.1821
H 2.6051 -0.0367 0.1375
C 1.2360 -0.1179 -1.5106
C -2.1315 0.8844 1.5187
H 0.2491 -1.9701 -2.0650
C 0.5816 -1.4559 -1.1646
H -3.9070 1.6962 2.3496
H 1.3135 -2.0906 -0.6602
O 3.5309 -0.3246 -2.2374

CC(=O)NN1CC[C@H](C(C)C)CC1=O, C10H18N2O2

Rotational constants (GHz): 1.655, 0.337, 0.295

32
CC(=O)NN1CC[C@H](C(C)C)CC1=O C10H18N2O2
C 0.3797 1.3215 0.7762
H 1.7962 -3.1071 -1.6960
C 2.7913 -2.3998 0.8035
C -2.8742 4.3362 -0.0137
H 1.4656 -0.7187 -0.9641
H -0.5156 3.3262 -0.0495
H -2.1208 4.9505 -0.5003
H -2.1016 0.3693 -1.1949
H 2.0635 0.1821 1.2405
C 1.0203 -0.0244 1.0164
C -1.0267 0.3291 -1.0375
H -2.9821 4.6591 1.0206
H 0.7095 -2.7670 1.1378
H -3.8312 4.4631 -0.5105
O -3.3147 1.9868 0.1905
H 0.5692 -0.4211 1.9316
N -0.7019 1.3506 -0.0509
N -1.1914 2.6242 -0.3265
H 2.9124 -1.7900 1.6963
H -0.5257 0.5700 -1.9804
C 1.3474 -2.4342 0.3106
C 1.2272 -3.4442 -0.8269
C -0.6063 -1.0379 -0.5417
C 0.8555 -1.0430 -0.1106
H -0.7868 -1.7506 -1.3444
H 0.1969 -3.6032 -1.1377
C -2.5151 2.8737 -0.0141
H 3.1339 -3.4060 1.0423
H 1.6302 -4.4092 -0.5214
H 3.4488 -2.0001 0.0283
H -1.2349 -1.3274 0.3050
O 0.7816 2.3414 1.3215

CC(=O)NN1CC[C@H](C)CC1=O, C8H14N2O2

Rotational constants (GHz): 2.020, 0.579, 0.527

26
CC(=O)NN1CC[C@H](C)CC1=O C8H14N2O2
H 0.6766 1.8566 3.5541
H -0.9456 2.1771 1.0438
H 1.0402 0.0311 1.8841
H 0.1314 -1.8008 0.3559
O 1.7676 -1.1996 -1.5396
C -0.0837 1.0997 3.3628
H 1.4275 -0.1626 -4.2271
H -1.0620 1.5695 3.4802
C -0.7564 -1.1657 0.3160
C 1.1075 -1.1324 -3.8471
C 0.9044 -1.0040 -2.3632
N -0.5607 -0.1540 -0.7179
O 0.3590 1.7741 -1.4514
H -1.6020 -1.7791 0.0090
H 1.8910 -1.8581 -4.0373
C 0.0626 0.5163 1.9673
H 0.1939 -1.4245 -4.3604
H -1.0172 -1.3038 2.4250
H -0.9128 -0.1503 -2.6905
H -1.9886 -0.0404 1.6753
N -0.3961 -0.6699 -1.9976
C -0.0216 1.6067 0.9071
H 0.0115 0.3244 4.1225
H 0.8030 2.3136 0.9791
C -1.0065 -0.5222 1.6643
C -0.0231 1.0981 -0.5144

CC(=O)NN1CC[C@H](C2CC2)CC1=O, C10H16N2O2

Rotational constants (GHz): 1.608, 0.358, 0.344

30
CC(=O)NN1CC[C@H](C2CC2)CC1=O C10H16N2O2
C -1.1878 0.5864 0.7319
C 0.9560 1.3990 -0.1904
C -1.1607 2.9253 -2.3256
C -2.4484 2.4298 -1.7219
N 1.4735 -1.8986 1.4437
H -1.2177 1.3247 1.5389
H -1.0727 3.9796 -2.5372
C 1.6221 0.0660 0.0829
H -0.6098 0.4958 -1.3278
O -1.0636 -1.4879 1.9224
H 2.6313 0.2001 0.4689
H -3.2273 3.1505 -1.5272
C 1.1626 -3.0014 0.6543
H -0.6584 2.2759 -3.0284
H -2.7969 1.4531 -2.0254
H 0.5197 -4.6806 1.7553
C -0.5222 1.2017 -0.4933
H 2.2035 -4.2452 2.0870
H 1.6818 -0.5230 -0.8352
H 1.7647 -5.0348 0.5527
H 1.0609 2.0578 0.6763
H 1.4595 1.8777 -1.0309
O 0.7310 -2.8803 -0.4688
C -1.1997 2.4841 -0.8916
N 0.8774 -0.6966 1.0805
H -1.1542 3.2699 -0.1462
C -0.4853 -0.6338 1.2768
H 1.4289 -2.0619 2.4379
H -2.2158 0.2911 0.5317
C 1.4475 -4.3245 1.3090

CC(=O)NN1CC[C@H](C=O)CC1=O, C8H12N2O3

Rotational constants (GHz): 1.980, 0.439, 0.408

25
CC(=O)NN1CC[C@H](C=O)CC1=O C8H12N2O3
N 0.1999 -0.5726 -0.5678
O -3.6954 2.4690 -0.1407
H 3.2357 -2.9925 -0.2201
H -2.4195 0.1943 -1.2127
C 3.2109 -2.3241 0.6374
H -3.0036 -0.0907 0.4162
H -0.9158 -1.1089 1.1085
C -1.0774 -0.9365 0.0423
C -2.1150 0.1471 -0.1657
H 0.1821 2.7129 -0.3426
H -2.1500 3.6056 0.4536
H 1.6928 -1.6935 -1.3091
H -0.7082 1.9960 -1.6795
C -2.5423 2.6070 0.1860
N 1.1793 -1.5506 -0.4535
O 1.5740 -0.9270 1.6953
H 4.0431 -1.6255 0.5680
H -1.3951 -1.8733 -0.4118
C 1.9419 -1.5222 0.7085
O 1.8380 0.9262 -0.9965
C -0.3527 1.8202 -0.6606
H -1.1753 1.4380 1.2788
C 0.6715 0.7104 -0.7325
H 3.3192 -2.8963 1.5538
C -1.5380 1.4870 0.2447